Calculated geometry (isolated molecules, Å, at the energy minimum):

21
C10H9NO
C -0.5370 -0.6170 0.9140
H -0.1670 -1.1257 2.9526
H -3.2400 1.9069 -0.7014
C 0.4886 -0.2837 0.1070
H 1.4416 1.4636 -2.1972
C 0.4279 1.5213 -1.8283
H -0.9474 -2.4172 2.0448
C -0.4843 2.3964 -2.4002
C -0.2239 -1.6069 1.9742
C -0.0241 0.7309 -0.7715
H 1.0306 -3.0277 0.9318
H 1.8463 -2.2922 2.3020
O -1.6865 0.0664 0.6697
C -2.2087 1.7878 -1.0056
H 2.2497 -1.4849 -0.3418
N -1.7646 2.5372 -2.0148
C 1.7306 -1.0225 0.4964
H 2.4418 -0.3603 0.9939
C -1.3618 0.8940 -0.3789
H -0.1782 3.0285 -3.2231
C 1.1664 -2.0951 1.4766
SMILES: c1cc2c3c(oc2cn1)CCC3